# Computed heats of reaction (gas phase, 298.15 K, ±2 to 4 kJ/mol)

| reaction | type | reaction enthalpy (kJ/mol) |
| --- | --- | --- |
| C=C(C)CC(=S)OCCN + Br → CC(C)(Br)CC(=S)OCCN | addition of hydrogen bromide to the C=C bond | -75 |
| C=C(C)CC(=S)OCCN + Cl → CC(C)(Cl)CC(=S)OCCN | addition of hydrogen chloride to the C=C bond | -68 |
| C=C(C)CC(=S)OCCN + [H][H] → CC(C)CC(=S)OCCN | hydrogenation of the C=C bond | -121 |
| C=C(C)CC(=S)OCCN + BrBr → CC(Br)(CBr)CC(=S)OCCN | addition of bromine to the C=C bond | -115 |
| C=C(C)CC(=S)OCCN + O → CC(C)(O)CC(=S)OCCN | addition of water to the C=C bond | -56 |
| C=C(C)CC(=S)OCCN + Cl → CC(CCl)CC(=S)OCCN | addition of hydrogen chloride to the C=C bond | -56 |
| C=C(C)CC(=S)OCCN + C=CC=C → CC1(CC(=S)OCCN)CC=CCC1 | Diels-Alder reaction with 1,3-butadiene | -161 |
| C=C(C)CC(=S)OCCN + C → C=C(C)CC + NCCOC=S | exchange of groups with methane | 37 |
| FC1CCCC1 + ClCl → FC1(Cl)CCCC1 + Cl | chlorination of a saturated carbon | -135 |
| FC1CCCC1 + ClCl → FC1CCC(Cl)C1 + Cl | chlorination of a saturated carbon | -132 |
| Cc1ccc2ccc(-c3ccccc3)cc2n1 + O[N+](=O)[O-] → Cc1cc([N+](=O)[O-])c2ccc(-c3ccccc3)cc2n1 + O | nitration of the aromatic ring with nitric acid | -108 |
| Cc1ccc2ccc(-c3ccccc3)cc2n1 + ClCl → Cc1ccc2cc(Cl)c(-c3ccccc3)cc2n1 + Cl | chlorination of the aromatic ring | -114 |
| Cc1ccc2ccc(-c3ccccc3)cc2n1 + ClCl → ClCc1ccc2ccc(-c3ccccc3)cc2n1 + Cl | chlorination of a saturated carbon | -111 |
| Cc1ccc2ccc(-c3ccccc3)cc2n1 + ClCl → Cc1ccc2ccc(-c3ccccc3Cl)cc2n1 + Cl | chlorination of the aromatic ring | -116 |
| Cc1ccc2ccc(-c3ccccc3)cc2n1 + O[N+](=O)[O-] → Cc1ccc2c([N+](=O)[O-])cc(-c3ccccc3)cc2n1 + O | nitration of the aromatic ring with nitric acid | -114 |